Conformers of CC(C)[C@@H]1OCO[C@@H]1C=O, computed (gas phase, atoms numbered as in the SMILES, hydrogens last, from a machine-learned potential, ±0.4 kJ/mol)

conformer  shape                                 energy above the lowest (kJ/mol)
1          C1-C2-C4-O5 -180°; O7-C8-C9-O10 143°  0.0
2          C1-C2-C4-O5 57°; O7-C8-C9-O10 177°    6.2
3          C1-C2-C4-O5 53°; O7-C8-C9-O10 142°    9.1
4          C1-C2-C4-O5 178°; O7-C8-C9-O10 -15°   9.4